## Weakest bonds, calculated (isolated molecules, 298.15 K, machine-learned potential, ±0.02 eV)

| molecule | weakest bond | bond dissociation enthalpy (eV) |
| --- | --- | --- |
| C=CCCC(=O)OOC(C)=O | O-O | 1.543 |
| O=[N+]([O-])OCCc1ccccc1 | N-O | 1.802 |
| O=C(CCCl)OO[N+](=O)[O-] | N-O | 1.239 |
| COOC=CCC(C)C | O-O | 0.546 |
| O=[N+]([O-])OCCC(F)F | N-O | 1.767 |